**Reaction enthalpies from bond strengths (calculated, gas phase, 298.15 K, bond dissociation enthalpies in kJ/mol, from a machine-learned potential, ±2 kJ/mol)**

CCNC(=O)OCCO + ClCl → CCl + O=C(NCCl)OCCO
Broken: C-C in CCNC(=O)OCCO 353.6, Cl-Cl in ClCl 242.0
Formed: C-Cl in CCl 349.7, C-Cl in O=C(NCCl)OCCO 328.1
ΔH = 595.6 - 677.8 = -82.2 kJ/mol

O=C(O)CC(=O)C(F)F + Br → O=C(CBr)C(F)F + O=CO
Broken: C-C in O=C(O)CC(=O)C(F)F 348.9, Br-H in Br 364.7
Formed: C-Br in O=C(CBr)C(F)F 249.8, C-H in O=CO 411.6
ΔH = 713.6 - 661.4 = 52.2 kJ/mol

NCCC(O)=CS + CCl → CS + NCCC(O)=CCl
Broken: S-C in NCCC(O)=CS 382.1, C-Cl in CCl 349.7
Formed: S-C in CS 311.1, C-Cl in NCCC(O)=CCl 409.0
ΔH = 731.8 - 720.1 = 11.7 kJ/mol